# Calculated effects of one substituent (gas phase, 298.15 K, machine-learned potential, ±0.5 kcal/mol)

## Bond dissociation enthalpy

{"substituent": "isopropenyl", "molecule": "C=C(C)CC=C=CC(C)=O", "product": "C=C(C)[CH]C=C=CC(C)=O + [H]", "bond_dissociation_enthalpy_kcal_per_mol": 79.9}
{"substituent": "H", "molecule": "CC=C=CC(C)=O", "product": "[CH2]C=C=CC(C)=O + [H]", "bond_dissociation_enthalpy_kcal_per_mol": 89.3}
{"substituent": "trifluoromethyl", "molecule": "CC(=O)C=C=CCC(F)(F)F", "product": "CC(=O)C=C=C[CH]C(F)(F)F + [H]", "bond_dissociation_enthalpy_kcal_per_mol": 91.0}
{"substituent": "ethyl", "molecule": "CCCC=C=CC(C)=O", "product": "CC[CH]C=C=CC(C)=O + [H]", "bond_dissociation_enthalpy_kcal_per_mol": 86.5}
{"substituent": "fluoro", "molecule": "CC(=O)C=C=CCF", "product": "CC(=O)C=C=C[CH]F + [H]", "bond_dissociation_enthalpy_kcal_per_mol": 87.2}
{"substituent": "4-aminophenyl", "molecule": "CC(=O)C=C=CCc1ccc(N)cc1", "product": "CC(=O)C=C=C[CH]c1ccc(N)cc1 + [H]", "bond_dissociation_enthalpy_kcal_per_mol": 79.7}
{"substituent": "carboxymethyl", "molecule": "CC(=O)C=C=CCCC(=O)O", "product": "CC(=O)C=C=C[CH]CC(=O)O + [H]", "bond_dissociation_enthalpy_kcal_per_mol": 88.1}
{"substituent": "methylthio", "molecule": "CSCC=C=CC(C)=O", "product": "CS[CH]C=C=CC(C)=O + [H]", "bond_dissociation_enthalpy_kcal_per_mol": 84.0}

{"substituent": "aminomethyl", "molecule": "NCCCBr", "product": "NCC[CH]Br + [H]", "bond_dissociation_enthalpy_kcal_per_mol": 98.8}
{"substituent": "trifluoromethyl", "molecule": "FC(F)(F)CCBr", "product": "FC(F)(F)C[CH]Br + [H]", "bond_dissociation_enthalpy_kcal_per_mol": 99.3}
{"substituent": "H", "molecule": "bromoethane (CCBr)", "product": "C[CH]Br + [H]", "bond_dissociation_enthalpy_kcal_per_mol": 98.6}
{"substituent": "methylsulfonyl", "molecule": "CS(=O)(=O)CCBr", "product": "CS(=O)(=O)C[CH]Br + [H]", "bond_dissociation_enthalpy_kcal_per_mol": 97.0}
{"substituent": "4-cyanophenyl", "molecule": "N#Cc1ccc(CCBr)cc1", "product": "N#Cc1ccc(C[CH]Br)cc1 + [H]", "bond_dissociation_enthalpy_kcal_per_mol": 99.0}
{"substituent": "dimethylamino", "molecule": "CN(C)CCBr", "product": "CN(C)C[CH]Br + [H]", "bond_dissociation_enthalpy_kcal_per_mol": 98.6}
{"substituent": "methoxy", "molecule": "COCCBr", "product": "COC[CH]Br + [H]", "bond_dissociation_enthalpy_kcal_per_mol": 99.8}
{"substituent": "nitrosooxy", "molecule": "O=NOCCBr", "product": "O=NOC[CH]Br + [H]", "bond_dissociation_enthalpy_kcal_per_mol": 99.3}
{"substituent": "nitrooxy", "molecule": "O=[N+]([O-])OCCBr", "product": "O=[N+]([O-])OC[CH]Br + [H]", "bond_dissociation_enthalpy_kcal_per_mol": 98.7}
{"substituent": "4-methylphenyl", "molecule": "Cc1ccc(CCBr)cc1", "product": "Cc1ccc(C[CH]Br)cc1 + [H]", "bond_dissociation_enthalpy_kcal_per_mol": 99.5}
{"substituent": "dihydroxyboryl", "molecule": "OB(O)CCBr", "product": "OB(O)C[CH]Br + [H]", "bond_dissociation_enthalpy_kcal_per_mol": 97.9}
{"substituent": "isopropenyl", "molecule": "C=C(C)CCBr", "product": "C=C(C)C[CH]Br + [H]", "bond_dissociation_enthalpy_kcal_per_mol": 98.7}

## Deprotonation enthalpy

{"substituent": "ethyl", "molecule": "CCCC(CO)c1ccc(N)cc1", "product": "CCCC(C[O-])c1ccc(N)cc1", "deprotonation_enthalpy_kcal_per_mol": 372.1}
{"substituent": "isopropyl", "molecule": "CC(C)CC(CO)c1ccc(N)cc1", "product": "CC(C)CC(C[O-])c1ccc(N)cc1", "deprotonation_enthalpy_kcal_per_mol": 370.3}
{"substituent": "allyl", "molecule": "C=CCCC(CO)c1ccc(N)cc1", "product": "C=CCCC(C[O-])c1ccc(N)cc1", "deprotonation_enthalpy_kcal_per_mol": 370.3}
{"substituent": "H", "molecule": "CC(CO)c1ccc(N)cc1", "product": "CC(C[O-])c1ccc(N)cc1", "deprotonation_enthalpy_kcal_per_mol": 372.8}
{"substituent": "cyanomethyl", "molecule": "N#CCCC(CO)c1ccc(N)cc1", "product": "N#CCCC(C[O-])c1ccc(N)cc1", "deprotonation_enthalpy_kcal_per_mol": 361.3}
{"substituent": "chloromethyl", "molecule": "Nc1ccc(C(CO)CCCl)cc1", "product": "Nc1ccc(C(C[O-])CCCl)cc1", "deprotonation_enthalpy_kcal_per_mol": 366.1}